Computed positions (pm), relaxed molecules. Atoms in the order of the SMILES, hydrogens last

## C#CC[C@H]1CC[C@H](c2ccc(C(F)(F)F)cc2)C1

atom x y z
C1 173.8 397.7 80.4
C2 224.5 335.4 -9.7
C3 283.4 256.4 -117.8
C4 242.7 108.7 -112.0
C5 294.3 37.6 14.8
C6 182.2 -57.8 54.7
C7 56.3 24.1 24.4
C8 -72.4 -53.4 28.7
C9 -95.0 -161.0 -57.4
C10 -213.2 -233.3 -52.4
C11 -311.3 -198.8 40.0
C12 -441.2 -273.2 43.6
F13 -535.7 -212.0 -29.6
F14 -429.6 -397.4 -4.7
F15 -489.7 -283.1 167.9
C16 -291.0 -92.0 126.5
C17 -172.2 -20.2 120.3
C18 89.4 87.4 -111.7
H19 130.1 453.7 159.2
H20 392.3 264.6 -112.4
H21 253.0 299.4 -213.4
H22 285.5 60.9 -200.2
H23 308.8 111.1 94.3
H24 389.6 -12.4 -1.7
H25 187.4 -90.0 158.7
H26 183.5 -147.3 -8.0
H27 50.5 104.4 98.5
H28 -19.1 -189.2 -129.3
H29 -229.1 -316.6 -119.3
H30 -367.1 -65.6 198.5
H31 -156.3 62.6 188.1
H32 34.6 180.3 -127.2
H33 60.8 19.0 -191.7

## CSC/C(O)=C/CN

atom x y z
C1 69.7 313.1 -40.6
S2 68.0 192.7 -174.7
C3 -76.6 93.3 -128.5
C4 -49.6 -9.4 -23.9
O5 -25.3 44.7 98.1
C6 -50.2 -141.3 -48.5
C7 -26.4 -246.0 56.5
N8 73.5 -200.4 154.8
H9 149.3 383.7 -63.5
H10 89.1 264.8 54.6
H11 -24.9 366.5 -36.6
H12 -110.0 44.9 -219.9
H13 -154.9 161.4 -94.8
H14 10.3 -27.8 153.7
H15 -70.6 -173.9 -149.4
H16 2.1 -340.0 8.5
H17 -118.6 -265.6 112.0
H18 164.5 -194.7 110.8
H19 80.8 -266.0 231.3